Vibrations of O=S(=O)(N[C@@H]1C[C@H]2CCOC[C@H]2COCO1)c1c[nH]nn1, C11H18N4O5S, computed (gas phase, harmonic)

Harmonic vibrations (cm^-1): 17, 30, 48, 64, 67, 123, 148, 157, 160, 186, 226, 245, 264, 289, 296, 329, 353, 360, 373, 398, 415, 423, 431, 510, 529, 548, 560, 593, 600, 624, 658, 680, 687, 716, 733, 760, 832, 848, 881, 899, 911, 945, 952, 969, 982, 984, 1009, 1015, 1039, 1047, 1059, 1068, 1092, 1116, 1122, 1127, 1157, 1164, 1173, 1196, 1198, 1213, 1231, 1247, 1270, 1275, 1301, 1302, 1310, 1317, 1331, 1333, 1344, 1346, 1369, 1376, 1387, 1390, 1406, 1415, 1416, 1426, 1432, 1442, 1477, 1481, 1482, 1492, 1500, 1506, 1510, 1517, 1564, 2971, 2977, 2987, 3001, 3020, 3032, 3049, 3058, 3075, 3077, 3080, 3091, 3110, 3117, 3126, 3303, 3562, 3664
Zero-point energy: 8.684 eV
Entropy at 298.15 K (vibrations below 60 cm^-1 counted as 60): 574.2 J/(mol K)
Rotational constants (GHz): 0.504, 0.195, 0.181